**Computed geometry (gas phase, Å, at the energy minimum)**

14
C4H8O2
O -0.26 -0.15 2.04
H -1.56 -0.95 -2.42
C -0.78 -0.36 -1.95
C -0.94 0.15 -0.72
H -0.30 1.84 0.42
H -1.85 -0.04 -0.18
C 0.76 0.12 1.10
H 0.13 -0.19 -2.51
H 1.57 0.68 1.57
O 1.35 -1.06 0.63
H 0.91 1.22 -0.71
H 0.72 -1.47 0.03
H 0.12 -0.73 2.70
C 0.12 0.94 -0.02

Structure: C=CCC(O)O

23
C9H11N3
H -1.04 -0.31 -2.90
C 1.20 3.14 1.51
H -0.82 -0.47 3.49
H -0.52 1.14 -2.04
H 1.21 -1.37 -2.50
H -0.26 -2.73 -0.17
H -2.00 0.30 -1.55
H -0.87 -2.55 -1.82
H 1.74 0.09 -1.65
C 0.13 1.29 2.71
C -0.98 0.16 -1.92
C -0.82 -2.08 -0.84
N -0.54 -0.62 1.46
C 1.25 -0.88 -1.53
C -0.07 -0.01 0.36
H 0.22 1.82 3.65
C 0.59 1.84 1.52
H -1.84 -2.00 -0.44
C -0.17 -0.71 -0.97
N 0.50 1.21 0.35
H 1.86 -1.49 -0.87
N 1.69 4.19 1.55
C -0.44 0.03 2.61

Structure: CC(C)(C)c1nccc(C#N)n1

21
C9H7NO4
H 1.83 -0.08 2.25
H 0.68 -2.58 0.87
C -0.34 -0.26 -0.44
N 2.02 -2.62 2.50
H -1.49 2.62 -1.81
O 1.98 -3.85 2.43
H -0.43 -1.33 -0.59
C -1.03 0.59 -1.29
C -0.94 1.97 -1.14
O -2.51 0.87 -3.11
C 0.46 0.26 0.58
O 2.68 -1.99 3.31
O -1.97 -1.23 -2.53
C 1.22 -1.91 1.52
H 1.17 2.07 1.50
C -0.15 2.50 -0.14
C 0.55 1.65 0.72
C 1.22 -0.58 1.51
H -3.02 0.36 -3.76
C -1.87 -0.04 -2.35
H -0.07 3.57 -0.02

Structure: O=C(O)c1cccc(/C=C/[N+](=O)[O-])c1

23
C8H11NO3
C 1.28 0.02 1.00
C 2.08 -0.06 3.38
O 0.44 -2.24 1.37
H -3.13 2.46 -3.44
H 2.94 -0.66 3.10
H 0.36 0.97 2.76
H 2.26 -0.39 0.76
H 1.96 0.20 4.42
H 0.61 -2.00 2.29
C -1.11 0.50 -1.65
C -1.84 0.98 -2.92
H 1.11 0.90 0.39
H -0.77 -0.61 0.91
O -1.70 0.42 -3.99
O -1.24 1.13 -0.61
C 0.26 -1.38 -0.79
C 0.21 -1.03 0.66
N -2.62 2.05 -2.68
C 1.21 0.37 2.46
H -0.20 -1.08 -2.82
H 0.82 -2.28 -1.01
H -2.64 2.45 -1.76
C -0.30 -0.71 -1.81

Structure: C=CC[C@H](O)/C=C\C(=O)C(N)=O

33
C15H15NO2
H -2.08 -1.43 3.04
C 0.80 0.90 -1.64
C -2.59 0.25 1.84
C 1.12 0.54 -2.94
H -2.56 1.14 -0.05
C 0.45 -0.54 -3.50
C 0.15 -0.40 1.50
C -1.86 -0.36 3.00
H -0.04 1.57 0.70
C -0.49 0.59 0.51
C 2.25 0.93 1.74
H -3.67 0.35 1.92
H -2.25 0.05 3.94
C -0.17 0.21 -0.91
C -0.83 -0.87 -1.52
H 0.17 -0.76 3.63
H -0.13 0.91 3.17
H 2.08 -1.11 2.13
H -0.17 -1.41 1.21
C 1.68 -0.38 1.43
C -0.36 -0.13 2.91
C -1.98 0.69 0.74
H 3.09 2.99 2.21
C -0.52 -1.25 -2.82
O 0.22 -1.91 -5.34
H 1.31 1.73 -1.17
O 1.62 -0.27 -5.47
H -1.59 -1.41 -0.97
H 2.01 -0.68 0.43
C 2.69 2.03 1.99
H 1.86 1.07 -3.51
N 0.79 -0.94 -4.88
H -1.01 -2.08 -3.30

Structure: C#CC[C@H]1CCC=C[C@@H]1c1ccc([N+](=O)[O-])cc1

24
C10H12O2
C 0.14 1.00 2.69
C -0.73 -0.83 -0.44
H -0.78 -1.43 -3.06
C 0.84 -0.56 -5.14
H 0.92 1.09 -3.70
O -0.35 0.22 -5.16
C -0.66 -0.49 0.87
H -1.17 -1.12 1.57
C -0.44 0.28 3.83
C -0.12 -0.12 -1.54
C -0.22 -0.54 -2.82
H 1.13 0.87 5.26
H 0.44 0.78 -1.34
C 0.21 0.31 5.15
H 0.69 1.90 2.97
H -1.30 -1.71 -0.70
H 0.69 -1.63 -5.19
H 0.06 -0.51 5.83
H 0.54 1.31 0.69
C 0.41 0.16 -3.94
C 0.05 0.66 1.40
H -1.07 -0.58 3.62
H 1.66 -0.17 -5.73
O -0.95 1.11 4.89

Structure: C(/C=C\[C@H]1CO1)=C/C=C/[C@H]1CO1